**Interaction energies, computed (gas phase, molecules kept rigid in the shapes that they have in contact, zero with the same shapes far apart, ±0.4 kJ/mol)**

CC#CC=N and benzonitrile, N#Cc1ccccc1, C···C

distance (Å): interaction energy (kJ/mol)
3.03: -10.5
3.23: -20.0
3.43: -22.1
3.63: -20.8
3.83: -18.3
4.13: -14.2
4.43: -10.8
4.93: -6.9
5.43: -4.5
6.43: -2.3
7.43: -1.4
9.43: -0.7

C=CC[C@@H](O)Cl and furan, c1ccoc1, H···O

1.61: -8.5
1.81: -22.2
2.01: -25.2
2.21: -23.6
2.41: -20.5
2.71: -15.6
3.01: -11.5
3.51: -6.8
4.01: -4.1
5.01: -1.7
6.01: -0.8
8.01: -0.3